**Calculated bonds broken and formed (isolated molecules, 298.15 K, bond dissociation enthalpies in kJ/mol, ±2 kJ/mol)**

N#CCCC(=O)SCC(N)=O + Cl (hydrogen chloride) -> N#CC(Cl)CC(=O)SCC(N)=O + [H][H] (hydrogen); broken C-H in N#CCCC(=O)SCC(N)=O 391, Cl-H in Cl (hydrogen chloride) 431; formed C-Cl in N#CC(Cl)CC(=O)SCC(N)=O 299, H-H in [H][H] (hydrogen) 435; ΔH 822 - 734 = 88 kJ/mol

N#CCCSC(=O)CC(F)F + Cl (hydrogen chloride) -> N#CCCCl + O=C(S)CC(F)F; broken C-S in N#CCCSC(=O)CC(F)F 330, Cl-H in Cl (hydrogen chloride) 431; formed C-Cl in N#CCCCl 352, S-H in O=C(S)CC(F)F 373; ΔH 761 - 725 = 36 kJ/mol